Calculated reaction thermochemistry (isolated molecules, 298.15 K, ±4 kJ/mol)

reaction	type	reaction enthalpy (kJ/mol)	ΔG (kJ/mol)	log10 K
CC(C)(C)c1ccncc1S(C)(=O)=O + O[N+](=O)[O-] -> CC(C)(C)c1ccnc([N+](=O)[O-])c1S(C)(=O)=O + O	nitration of the aromatic ring with nitric acid	-85.9	-77.2	13.5
CC(C)(C)c1ccncc1S(C)(=O)=O + C -> CC(C)C + Cc1ccncc1S(C)(=O)=O	exchange of groups with methane	-17.7	-30.8	5.4